Molecules in contact, calculated (gas phase, best geometry found, against the relaxed molecules far apart, ±0.4 kJ/mol)

{"pair": "[SiH3]c1ccon1 with formaldehyde, C=O", "binding_energy_kj_per_mol": 20}
{"pair": "CO[C@@H](O)CS with acetonitrile, CC#N", "binding_energy_kj_per_mol": 21}
{"pair": "CC(=O)/N=C/O with acetylene, C#C", "binding_energy_kj_per_mol": 21}
{"pair": "O=C[C@@H]1CC1=O with acetaldehyde, CC=O", "binding_energy_kj_per_mol": 26}
{"pair": "CCC(C)(C)Br with OC=O", "binding_energy_kj_per_mol": 27}
{"pair": "CC(=O)C=S with hydrogen fluoride, F", "binding_energy_kj_per_mol": 37}

15
[SiH3]c1ccon1 and C=O, binding energy 20 kJ/mol
Si 0.4271 0.7673 -1.7939
C 0.3421 -0.5926 -0.5109
C -0.4874 -1.7551 -0.4574
C -0.1117 -2.3701 0.6865
O 0.8557 -1.6783 1.3024
N 1.1411 -0.5451 0.5298
H 1.1908 1.9003 -1.2561
H -0.9370 1.1499 -2.1861
H 1.1203 0.2219 -2.9786
H -1.2394 -2.0681 -1.1578
H -0.4295 -3.2717 1.1791
C -0.4582 2.0605 1.6755
O -1.0511 2.0539 0.6230
H -0.8149 2.6640 2.5233
H 0.4522 1.4632 1.8212

20
CO[C@@H](O)CS and CC#N, binding energy 21 kJ/mol
C 0.8894 -1.8692 0.3487
O -0.5157 -1.6718 0.3853
C -0.8723 -0.3201 0.3915
O -0.5212 0.3275 -0.8039
C -2.3672 -0.2639 0.6471
S -3.3303 -0.9234 -0.7392
H 1.3125 -1.4863 -0.5802
H 1.0552 -2.9400 0.4099
H 1.3718 -1.3708 1.1913
H -0.3294 0.2083 1.1793
H -1.1508 0.0166 -1.4688
H -2.6783 0.7729 0.7542
H -2.6086 -0.8029 1.5590
H -2.8231 -2.1595 -0.6767
C 2.0962 2.2517 -0.9008
C 2.0993 1.7601 0.4711
N 2.0896 1.3593 1.5553
H 2.9536 1.8521 -1.4357
H 1.1799 1.9226 -1.3826
H 2.1496 3.3369 -0.9047

15
CC(=O)/N=C/O and C#C, binding energy 21 kJ/mol
C 0.7088 2.4642 0.5121
C 1.3536 1.1191 0.6681
O 2.4328 0.9517 1.1881
N 0.5436 0.0603 0.1801
C 1.1968 -0.9586 -0.2200
O 0.6157 -2.0584 -0.6681
H -0.2162 2.4830 1.0871
H 0.4417 2.6254 -0.5313
H 1.3790 3.2428 0.8590
H 2.2813 -1.0162 -0.2400
H -0.3486 -1.9512 -0.6129
C -2.7740 -2.2757 -0.7680
C -2.4397 -1.2003 -0.3410
H -3.0884 -3.2193 -1.1414
H -2.0863 -0.2669 0.0283